Computed deprotonation enthalpies (isolated molecules, 298.15 K, machine-learned potential, ±0.5 kcal/mol)

OCc1cc(S)ccn1:

| ion formed | atom | deprotonation enthalpy (kcal/mol) |
| --- | --- | --- |
| OCc1cc([S-])ccn1 | S | 327.4 |
| [O-]Cc1cc(S)ccn1 | O | 366.4 |

OCc1ccnc(F)c1:

| ion formed | atom | deprotonation enthalpy (kcal/mol) |
| --- | --- | --- |
| [O-]Cc1ccnc(F)c1 | O | 359.7 |

OCc1ccnc(S)c1:

| ion formed | atom | deprotonation enthalpy (kcal/mol) |
| --- | --- | --- |
| OCc1ccnc([S-])c1 | S | 337.1 |
| [O-]Cc1ccnc(S)c1 | O | 360.9 |

Oc1ccnc(Br)c1:

| ion formed | atom | deprotonation enthalpy (kcal/mol) |
| --- | --- | --- |
| [O-]c1ccnc(Br)c1 | O | 330.6 |